**Geometry and vibrations, calculated (isolated molecules, Å, at the energy minimum)**

CC(=O)C[Si@@](CN)(CCNC1CCCCC1)c1nnco1, C14H26N4O2Si:

Harmonic vibrations (cm^-1): 22, 27, 36, 39, 44, 63, 85, 92, 109, 116, 141, 142, 154, 163, 174, 190, 209, 236, 258, 266, 280, 312, 316, 372, 387, 395, 408, 440, 483, 491, 513, 525, 570, 639, 652, 655, 692, 698, 726, 761, 782, 791, 794, 814, 851, 857, 866, 869, 887, 903, 941, 942, 956, 964, 972, 976, 984, 996, 1026, 1031, 1047, 1058, 1064, 1071, 1100, 1111, 1114, 1131, 1140, 1146, 1165, 1169, 1180, 1187, 1206, 1237, 1275, 1283, 1285, 1290, 1296, 1304, 1327, 1350, 1357, 1363, 1373, 1386, 1388, 1392, 1394, 1400, 1409, 1440, 1450, 1472, 1478, 1480, 1488, 1488, 1495, 1498, 1510, 1511, 1522, 1550, 1555, 1666, 1742, 2960, 2992, 3013, 3014, 3016, 3020, 3024, 3027, 3033, 3038, 3046, 3052, 3057, 3068, 3069, 3070, 3073, 3077, 3084, 3110, 3113, 3162, 3296, 3433, 3459, 3551
Zero-point energy: 1060.4 kJ/mol
Entropy at 298.15 K (vibrations below 60 cm^-1 counted as 60): 666.9 J/(mol K)
Rotational constants (GHz): 0.507, 0.158, 0.139

47
C14H26N4O2Si
C -3.4931 -2.9200 1.2523
C -2.3202 -1.9861 1.3150
O -1.9645 -1.4699 2.3601
C -1.5941 -1.6994 0.0300
Si -1.8060 0.0598 -0.5888
C -1.5864 1.3086 0.7960
N -0.3822 0.9727 1.5778
C -0.7257 0.4082 -2.0731
C 0.7121 0.8356 -1.7680
N 1.3548 -0.0858 -0.8402
C 2.8165 -0.0954 -0.9224
C 3.4754 1.2690 -0.6774
C 3.2841 1.7357 0.7626
C 3.8288 0.7028 1.7457
C 3.1900 -0.6644 1.5175
C 3.3657 -1.1175 0.0693
C -3.5936 0.1997 -1.1816
N -4.5015 -0.7236 -1.2071
N -5.6662 -0.1458 -1.7366
C -5.3535 1.0753 -1.9829
O -4.0786 1.3878 -1.6704
H -3.9704 -2.9874 2.2249
H -3.1462 -3.9061 0.9392
H -4.1948 -2.5681 0.4955
H -0.5182 -1.7984 0.1950
H -1.8893 -2.3857 -0.7644
H -1.4495 2.2905 0.3352
H -2.4980 1.3689 1.4016
H -0.1715 1.7221 2.2248
H -0.5977 0.1534 2.1390
H -0.7109 -0.5002 -2.6823
H -1.2186 1.1819 -2.6706
H 1.2864 0.8371 -2.6970
H 0.7127 1.8713 -1.4005
H 1.0670 0.1749 0.1010
H 3.0649 -0.4234 -1.9362
H 4.5452 1.1777 -0.8895
H 3.0800 2.0086 -1.3763
H 2.2181 1.8891 0.9564
H 3.7761 2.6980 0.9123
H 3.6632 1.0312 2.7731
H 4.9117 0.6186 1.6092
H 2.1258 -0.6112 1.7644
H 3.6273 -1.4034 2.1906
H 4.4320 -1.2562 -0.1306
H 2.8714 -2.0754 -0.0974
H -5.9789 1.8452 -2.3954

CC(=O)Cc1cccc(C#Cc2ncno2)c1O, C13H10N2O3:

Harmonic vibrations (cm^-1): 21, 30, 35, 53, 80, 100, 131, 156, 175, 218, 248, 268, 285, 347, 382, 407, 438, 475, 515, 540, 550, 567, 571, 606, 646, 646, 692, 736, 747, 760, 792, 832, 860, 919, 920, 928, 931, 952, 972, 984, 1016, 1039, 1053, 1104, 1167, 1181, 1187, 1224, 1248, 1270, 1282, 1298, 1302, 1334, 1347, 1401, 1417, 1468, 1482, 1484, 1497, 1501, 1526, 1600, 1636, 1651, 1754, 2299, 3042, 3052, 3112, 3120, 3170, 3174, 3200, 3216, 3274, 3541
Zero-point energy: 545.4 kJ/mol
Entropy at 298.15 K (vibrations below 60 cm^-1 counted as 60): 535.7 J/(mol K)
Rotational constants (GHz): 0.924, 0.176, 0.153

28
C13H10N2O3
C -1.4894 4.2716 0.3334
C -1.7945 2.8898 -0.1570
O -2.5491 2.1424 0.4378
C -1.0930 2.4142 -1.4144
C 0.0708 1.5223 -1.0525
C 1.3812 1.9374 -1.2705
C 2.4614 1.1050 -0.9965
C 2.2298 -0.1664 -0.4994
C 0.9241 -0.6051 -0.2571
C 0.6892 -1.9058 0.2694
C 0.5202 -3.0142 0.7208
C 0.3134 -4.3072 1.2475
N 1.2037 -5.2126 1.5349
C 0.4141 -6.2302 1.9996
N -0.8657 -5.9883 2.0054
O -0.9484 -4.6911 1.4992
C -0.1618 0.2457 -0.5200
O -1.3982 -0.2310 -0.2796
H -0.4089 4.4063 0.3927
H -1.9463 4.4406 1.3028
H -1.8654 4.9982 -0.3883
H -1.8182 1.8575 -2.0106
H -0.7329 3.2599 -1.9968
H 1.5533 2.9236 -1.6823
H 3.4702 1.4432 -1.1794
H 3.0498 -0.8358 -0.2840
H 0.8022 -7.1737 2.3413
H -2.0115 0.5038 -0.0964